# Conformers, computed (gas phase, atoms numbered as in the SMILES, hydrogens last, machine-learned potential, ±0.004 eV)

## CC(C)(C)C/C(C=O)=N/O

{"conformer": "1", "shape": "C1-C2-C5-C6 -67°; C2-C5-C6-C7 -91°; C5-C6-C7-O8 -9°; C6-N9-O10-H23 -179°", "delta_e_ev": 0.000}
{"conformer": "2", "shape": "C1-C2-C5-C6 63°; C2-C5-C6-C7 86°; C5-C6-C7-O8 -176°; C6-N9-O10-H23 -1°; hydrogen bond O10-H···O8 1.71 Å", "delta_e_ev": 0.042}

## CC(C)(C)C/C=N/O

{"conformer": "1", "shape": "C1-C2-C5-C6 -61°; C2-C5-C6-N7 111°; C6-N7-O8-H21 180°", "delta_e_ev": 0.000}
{"conformer": "2", "shape": "C1-C2-C5-C6 180°; C2-C5-C6-N7 0°; C6-N7-O8-H21 179°", "delta_e_ev": 0.088}

## CC(C)/C(CC(C)(C)C)=N/O

{"conformer": "1", "shape": "C1-C2-C4-C5 82°; C2-C4-C5-C6 93°; C4-C5-C6-C7 -58°; C4-N10-O11-H30 -179°", "delta_e_ev": 0.000}
{"conformer": "2", "shape": "C1-C2-C4-C5 68°; C2-C4-C5-C6 110°; C4-C5-C6-C7 -124°; C4-N10-O11-H30 -177°", "delta_e_ev": 0.132}

## CC(C)/C(CC(C)(C)C)=N\O

{"conformer": "1", "shape": "C1-C2-C4-C5 107°; C2-C4-C5-C6 83°; C4-C5-C6-C7 58°; C4-N10-O11-H30 179°", "delta_e_ev": 0.000}
{"conformer": "2", "shape": "C1-C2-C4-C5 -89°; C2-C4-C5-C6 168°; C4-C5-C6-C7 -58°; C4-N10-O11-H30 179°", "delta_e_ev": 0.002}
{"conformer": "3", "shape": "C1-C2-C4-C5 -58°; C2-C4-C5-C6 123°; C4-C5-C6-C7 -169°; C4-N10-O11-H30 180°", "delta_e_ev": 0.023}
{"conformer": "4", "shape": "C1-C2-C4-C5 -21°; C2-C4-C5-C6 -88°; C4-C5-C6-C7 -164°; C4-N10-O11-H30 -177°", "delta_e_ev": 0.028}

## CC(C)/C(CCC#N)=N/O

{"conformer": "1", "shape": "C1-C2-C4-C5 -73°; C2-C4-C5-C6 -106°; C4-C5-C6-C7 61°; C4-N9-O10-H22 179°", "delta_e_ev": 0.000}
{"conformer": "2", "shape": "C1-C2-C4-C5 67°; C2-C4-C5-C6 106°; C4-C5-C6-C7 -178°; C4-N9-O10-H22 -178°", "delta_e_ev": 0.009}
{"conformer": "3", "shape": "C1-C2-C4-C5 -64°; C2-C4-C5-C6 -118°; C4-C5-C6-C7 65°; C4-N9-O10-H22 179°", "delta_e_ev": 0.028}
{"conformer": "4", "shape": "C1-C2-C4-C5 -163°; C2-C4-C5-C6 104°; C4-C5-C6-C7 -177°; C4-N9-O10-H22 -178°", "delta_e_ev": 0.029}

## CC(C)/C(CCC#N)=N\O

{"conformer": "1", "shape": "C1-C2-C4-C5 -91°; C2-C4-C5-C6 174°; C4-C5-C6-C7 -179°; C4-N9-O10-H22 179°", "delta_e_ev": 0.000}
{"conformer": "2", "shape": "C1-C2-C4-C5 35°; C2-C4-C5-C6 167°; C4-C5-C6-C7 -68°; C4-N9-O10-H22 -178°", "delta_e_ev": 0.025}
{"conformer": "3", "shape": "C1-C2-C4-C5 93°; C2-C4-C5-C6 180°; C4-C5-C6-C7 -70°; C4-N9-O10-H22 -175°", "delta_e_ev": 0.038}
{"conformer": "4", "shape": "C1-C2-C4-C5 116°; C2-C4-C5-C6 180°; C4-C5-C6-C7 -180°; C4-N9-O10-H22 -180°", "delta_e_ev": 0.058}
{"conformer": "5", "shape": "C1-C2-C4-C5 -49°; C2-C4-C5-C6 98°; C4-C5-C6-C7 -178°; C4-N9-O10-H22 -180°", "delta_e_ev": 0.074}